## Proton affinities, calculated (gas phase, 298.15 K, ±2 kJ/mol)

### OB(O)C(=S)Cc1ccncc1

| ion formed | atom | proton affinity (kJ/mol) |
| --- | --- | --- |
| OB(O)C(=S)Cc1cc[nH+]cc1 | N | 947.8 |
| OB(O)C(=[SH+])Cc1ccncc1 | S | 835.2 |
| OB([OH2+])C(=S)Cc1ccncc1 | O | 768.2 |

### COC(=O)c1ccc(P(C)(C)=O)cc1

| ion formed | atom | proton affinity (kJ/mol) |
| --- | --- | --- |
| COC(=O)c1ccc(P(C)(C)=[OH+])cc1 | O | 925.8 |
| COC(=[OH+])c1ccc(P(C)(C)=O)cc1 | O | 839.6 |
| C[OH+]C(=O)c1ccc(P(C)(C)=O)cc1 | O | 753.9 |

### CC(C)(C)c1ccnc(C(C)(C)C)c1

| ion formed | atom | proton affinity (kJ/mol) |
| --- | --- | --- |
| CC(C)(C)c1cc[nH+]c(C(C)(C)C)c1 | N | 983.2 |

### CC(=O)c1cc(C(=O)O)ccn1

| ion formed | atom | proton affinity (kJ/mol) |
| --- | --- | --- |
| CC(=O)c1cc(C(=O)O)cc[nH+]1 | N | 915.0 |
| CC(=[OH+])c1cc(C(=O)O)ccn1 | O | 864.3 |
| CC(=O)c1cc(C(O)=[OH+])ccn1 | O | 786.4 |

### CCCCOO

| ion formed | atom | proton affinity (kJ/mol) |
| --- | --- | --- |
| CCCC[OH+]O | O | 760.7 |
| CCCCO[OH2+] | O | 729.7 |

### O=C(CCO)Nc1cccc(S)c1

| ion formed | atom | proton affinity (kJ/mol) |
| --- | --- | --- |
| OCCC(=[OH+])Nc1cccc(S)c1 | O | 913.0 |
| O=C(CCO)Nc1cccc([SH2+])c1 | S | 819.1 |

### COCC(=O)COC(C)=O

| ion formed | atom | proton affinity (kJ/mol) |
| --- | --- | --- |
| COCC(=O)COC(C)=[OH+] | O | 851.7 |
| C[OH+]CC(=O)COC(C)=O | O | 838.0 |
| COCC(=O)C[OH+]C(C)=O | O | 792.0 |

### Sc1ccc(S)o1

| ion formed | atom | proton affinity (kJ/mol) |
| --- | --- | --- |
| Sc1ccc([SH2+])o1 | S | 765.9 |